**Computed proton affinities of NC(=O)C1CCCC(c2ccccc2)C1 (isolated molecules, 298.15 K, from a machine-learned potential, ±3 kJ/mol)**

ion formed: atom | proton affinity (kJ/mol)
NC(=[OH+])C1CCCC(c2ccccc2)C1: O | 897